Tautomers, computed (isolated molecules, 298.15 K, ±0.4 kcal/mol)

tautomer A: tautomer B; ΔH (A to B) (kcal/mol); ΔG (A to B) (kcal/mol)
- COCSC=C(C)O: COCSCC(C)=O; -5.5; -6.6
- C=C(O)CSCOC: COCSCC(C)=O; -11.8; -12.5
- C=C(O)C(C)=NC: CN=C(C)C(C)=O; -6.6; -7.6
- C=CC=C(O)OCOC: C=CCC(=O)OCOC; -18.8; -19.4